Bonds broken and formed (computed, isolated molecules, 298.15 K, bond dissociation enthalpies in kJ/mol, ±2 kJ/mol)

CC(=O)NCC(C)(C)F + Br (hydrogen bromide) → CBr (bromomethane) + CC(=O)NCC(C)F
Broken: C-C in CC(=O)NCC(C)(C)F 387, Br-H in Br (hydrogen bromide) 365
Formed: C-Br in CBr (bromomethane) 294, C-H in CC(=O)NCC(C)F 415
ΔH = 752 - 709 = 43 kJ/mol